Computed positions (Å), a relaxed molecule. Atoms in the order of the SMILES, hydrogens last

CCOCS

atom x y z
C1 0.728 0.235 -1.862
C2 0.320 0.552 -0.446
O3 -0.604 -0.441 -0.024
C4 -1.057 -0.257 1.280
S5 0.173 -0.588 2.583
H6 -0.140 0.226 -2.518
H7 1.432 0.983 -2.226
H8 1.205 -0.742 -1.908
H9 1.185 0.554 0.221
H10 -0.159 1.536 -0.384
H11 -1.903 -0.921 1.420
H12 -1.374 0.776 1.454
H13 0.197 -1.913 2.409

Bonds of each atom but hydrogen, with their lengths:
C1: C2 1.507, H6 1.088, H7 1.090, H8 1.088
C2: C1 1.507, O3 1.421, H9 1.092, H10 1.096
O3: C2 1.421, C4 1.393
C4: O3 1.393, S5 1.822, H11 1.085, H12 1.094
S5: C4 1.822, H13 1.337